Distorted molecules, computed positions (nm) and forces (kJ/mol/nm, ±9). Atoms in the order of the SMILES, hydrogens last

**CC#CC/C(=N\C)[C@H]1CO1**

Energy above the relaxed shape: 93.1 kJ/mol

atom x y z Fx Fy Fz
C1 -0.3536 0.0102 -0.0360 1777 -3610 621
C2 -0.2070 0.0405 -0.0354 -5527 -1069 -44
C3 -0.0929 0.0638 -0.0390 5635 2013 70
C4 0.0524 0.1103 -0.0299 -1612 -2095 -1478
C5 0.1308 -0.0068 0.0266 1099 349 1422
N6 0.1548 -0.0272 0.1516 336 -363 -2028
C7 0.0983 0.0592 0.2467 -3617 -1132 1118
C8 0.1953 -0.1023 -0.0658 433 945 1264
C9 0.1308 -0.1296 -0.1884 415 -4365 -2460
O10 0.2400 -0.0466 -0.1889 1003 1346 -588
H11 -0.3812 -0.0409 -0.1296 -9 775 53
H12 -0.3718 -0.0780 0.0383 228 1749 -808
H13 -0.4130 0.0926 -0.0115 -854 1080 196
H14 0.0884 0.1388 -0.1305 -87 -319 486
H15 0.0580 0.1950 0.0315 78 1016 896
H16 -0.0030 0.1022 0.2206 935 -331 -59
H17 0.1583 0.1378 0.2748 1646 1655 499
H18 0.0769 -0.0015 0.3368 276 402 -240
H19 0.2726 -0.1643 -0.0247 -309 -536 407
H20 0.1473 -0.2329 -0.2373 -156 1532 790
H21 0.0402 -0.0896 -0.2184 -1686 957 -112

**NC[C@H](Cc1ccccc1)C(=O)O**

Energy above the relaxed shape: 106.2 kJ/mol

atom x y z Fx Fy Fz
N1 0.1857 -0.0858 0.2235 7 -35 0
C2 0.1232 -0.1051 0.0917 33 24 11
C3 0.1489 0.0168 0.0030 -313 -33 -6
C4 0.0626 0.0143 -0.1234 -1424 -1040 46
C5 -0.0946 0.0140 -0.0945 8835 10907 1501
C6 -0.1709 -0.0812 -0.1072 -5173 -7366 -1169
C7 -0.3061 -0.0690 -0.0763 -1333 338 373
C8 -0.3565 0.0520 -0.0301 -89 -990 -269
C9 -0.2710 0.1609 -0.0157 949 649 -4
C10 -0.1362 0.1482 -0.0469 -1354 -2067 -313
C11 0.2967 0.0320 -0.0330 -13 21 -40
O12 0.3347 0.0635 -0.1427 -7 4 12
O13 0.3828 0.0100 0.0669 14 10 -19
H14 0.1879 -0.1724 0.2755 0 11 -3
H15 0.1319 -0.0197 0.2781 -5 11 13
H16 0.1683 -0.1933 0.0460 -6 0 -6
H17 0.0157 -0.1223 0.0983 -3 4 5
H18 0.1224 0.1059 0.0612 5 3 22
H19 0.0952 0.0956 -0.1879 -355 56 14
H20 0.0817 -0.0782 -0.1780 283 -39 -60
H21 -0.1324 -0.1756 -0.1437 -131 -172 -15
H22 -0.3718 -0.1540 -0.0885 -36 28 16
H23 -0.4613 0.0616 -0.0060 -19 -21 -7
H24 -0.3095 0.2557 0.0191 -54 24 16
H25 -0.0705 0.2337 -0.0367 204 -317 -138
H26 0.3321 -0.0201 0.1458 -15 -9 20

**O=C1N[C@H](c2ccc(Cl)cc2)[C@@H]1CCl**

Energy above the relaxed shape: 1001.1 kJ/mol

atom x y z Fx Fy Fz
O1 -0.1615 -0.3070 -0.1956 -7985 -5727 -8439
C2 -0.1059 -0.2665 -0.1125 13173 9647 10555
N3 -0.0738 -0.2218 0.0154 -5138 -1574 4861
C4 0.0579 -0.1190 0.0314 -7757 -1739 -4507
C5 0.0113 0.0169 0.0857 -6800 -10407 -4230
C6 0.1092 0.0806 0.1135 16428 5728 2646
C7 0.1233 0.2102 0.1472 -9345 -615 -664
C8 -0.0141 0.2558 0.1463 5182 6506 2484
Cl9 -0.0353 0.4383 0.1939 200 -1702 -503
C10 -0.1232 0.1923 0.1243 -8097 -465 -1705
C11 -0.1152 0.0646 0.0845 -3436 -3809 -1287
C12 0.0506 -0.1645 -0.1156 -997 1749 -7304
C13 0.0089 -0.0535 -0.2316 2798 1089 4541
Cl14 0.1858 0.0347 -0.2390 -732 529 64
H15 -0.1471 -0.2315 0.0976 1167 -14 -924
H16 0.1247 -0.1862 0.0602 3159 -1537 2969
H17 0.2226 0.0481 0.1016 -2394 -823 52
H18 0.1844 0.2825 0.1676 4327 2871 955
H19 -0.2366 0.2270 0.1102 2858 337 925
H20 -0.2160 -0.0028 0.0497 3123 1962 1059
H21 0.1288 -0.2286 -0.1610 121 790 650
H22 -0.0651 0.0316 -0.1994 1308 -1900 -904
H23 0.0241 -0.0825 -0.3307 -1162 -895 -1295

**CP(C)(=O)c1cccc(CC(=O)O)c1**

Energy above the relaxed shape: 934.2 kJ/mol

atom x y z Fx Fy Fz
C1 -0.1262 0.0449 -0.2982 -1981 -3682 2402
P2 -0.2218 -0.0129 -0.1391 11873 8528 1074
C3 -0.2505 0.1623 -0.0660 3727 -10191 9218
O4 -0.3205 -0.1029 -0.1551 -8632 -6806 -1288
C5 -0.0736 -0.0907 -0.0354 -2591 8873 -4915
C6 -0.1007 -0.2054 0.0140 5419 -4276 5356
C7 0.0067 -0.2553 0.0993 -676 7323 -4526
C8 0.1241 -0.1613 0.1036 -2617 -22106 9137
C9 0.1365 -0.0535 0.0618 -94 13238 -6719
C10 0.2589 0.0043 0.0994 4944 7669 -1954
C11 0.2304 0.1425 0.1872 1238 -7231 1420
O12 0.2020 0.2518 0.1618 -456 2295 -533
O13 0.2441 0.0848 0.3196 -327 6658 88
C14 0.0288 0.0000 -0.0211 2663 -320 1353
H15 -0.0541 0.1128 -0.2754 2539 1156 779
H16 -0.1016 -0.0500 -0.3458 386 535 -344
H17 -0.1960 0.1008 -0.3464 -2193 1132 -1985
H18 -0.1718 0.2212 -0.0556 3669 1999 489
H19 -0.2986 0.1359 0.0426 1038 959 -2415
H20 -0.3108 0.1987 -0.1182 -9162 5454 -7484
H21 -0.1849 -0.2523 -0.0069 -3579 -2199 -741
H22 0.0075 -0.3466 0.1327 302 -4581 2127
H23 0.2050 -0.2343 0.1712 -1516 2822 -1804
H24 0.3384 -0.0528 0.1527 -1199 226 -454
H25 0.3238 0.0702 0.0029 -1786 -2231 2156
H26 0.2408 0.1872 0.3653 10 -4082 -605
H27 0.0499 0.1015 -0.0640 -998 -1163 168

**NCCO[SiH2]O**

Energy above the relaxed shape: 337.0 kJ/mol

atom x y z Fx Fy Fz
N1 0.1250 0.0759 -0.0199 17 444 -8300
C2 0.1031 -0.0627 -0.0855 -3051 -418 4654
C3 -0.0047 -0.1333 0.0161 2612 3865 1786
O4 -0.1258 -0.0658 0.0023 730 -3775 -2148
Si5 -0.1895 0.0648 0.0596 -651 3276 -419
O6 -0.1353 0.2075 -0.0224 3558 -3100 801
H7 0.1909 0.1166 -0.1117 -2387 -388 2873
H8 0.2021 0.0590 0.0308 2988 -616 3264
H9 0.1829 -0.1279 -0.0850 2435 -809 466
H10 0.0668 -0.0763 -0.1822 -1049 1138 -1567
H11 0.0333 -0.1180 0.1302 -478 217 -2220
H12 0.0073 -0.2373 0.0134 -1284 -1685 -937
H13 -0.3420 0.0526 0.0501 1049 284 -30
H14 -0.1404 0.0412 0.1938 -40 794 958
H15 -0.0152 0.1804 -0.0341 -4446 772 817

**C#C[C@H]1C(=O)NC(=O)[C@@H]1NC(C)=O**

Energy above the relaxed shape: 57.8 kJ/mol

atom x y z Fx Fy Fz
C1 -0.3301 0.0008 0.1729 4998 1522 -3459
C2 -0.2291 0.0319 0.1028 -5145 -1365 3420
C3 -0.1153 0.0699 0.0255 31 689 790
C4 -0.0884 0.2196 0.0251 -856 1952 -498
O5 -0.1682 0.3106 0.0031 1539 -1693 460
N6 0.0484 0.2363 0.0508 -1201 1263 -419
C7 0.1171 0.1200 0.0677 771 459 -261
O8 0.2367 0.1102 0.0775 -152 -270 97
C9 0.0123 0.0126 0.0768 1380 -2192 1678
N10 0.0563 -0.1098 0.0105 307 -2282 1882
C11 0.0975 -0.1090 -0.1188 -171 1414 129
C12 0.1562 -0.2346 -0.1764 -1369 344 -258
O13 0.0846 -0.0031 -0.1796 195 -456 -441
H14 -0.4159 -0.0238 0.2257 -833 -271 571
H15 -0.1280 0.0376 -0.0735 -148 -186 -1538
H16 0.0898 0.3286 0.0389 3 -524 153
H17 0.0051 -0.0098 0.1893 -32 164 -1548
H18 0.0789 -0.1953 0.0693 -534 1807 -1059
H19 0.1098 -0.2490 -0.2749 135 -161 384
H20 0.2597 -0.2209 -0.1913 1148 203 -109
H21 0.1394 -0.3180 -0.1105 -68 -421 25

**O=C(O)/C=C/c1ccc([N+](=O)[O-])cc1**

Energy above the relaxed shape: 52.7 kJ/mol

atom x y z Fx Fy Fz
O1 0.1174 -0.3901 -0.1770 -97 1595 -410
C2 0.1212 -0.2810 -0.2348 724 -3598 -607
O3 0.1639 -0.2749 -0.3624 264 -872 -634
C4 0.0845 -0.1544 -0.1847 -1038 165 3521
C5 0.0416 -0.1519 -0.0531 151 2767 -2724
C6 -0.0040 -0.0275 0.0135 807 -749 447
C7 -0.0421 -0.0397 0.1471 -961 444 803
C8 -0.0876 0.0725 0.2181 845 -447 -5
C9 -0.0807 0.1961 0.1544 -1182 -262 3212
N10 -0.1233 0.3129 0.2372 -226 2204 -2475
O11 -0.1217 0.4232 0.1741 120 -1674 1216
O12 -0.1638 0.3009 0.3501 186 -497 342
C13 -0.0435 0.2132 0.0272 1035 -100 -1941
C14 0.0013 0.1000 -0.0413 -342 472 -1908
H15 0.1839 -0.3683 -0.3901 -252 1173 472
H16 0.0941 -0.0701 -0.2472 -12 771 -441
H17 0.0355 -0.2394 0.0031 27 -1351 596
H18 -0.0443 -0.1371 0.1957 71 192 -159
H19 -0.1150 0.0682 0.3236 -29 -51 -456
H20 -0.0438 0.3109 -0.0186 29 -69 34
H21 0.0286 0.1124 -0.1490 -117 -111 1117

**COC(=O)/C=C\[C@H](C=O)[C@@H]1CO1**

Energy above the relaxed shape: 33.1 kJ/mol

atom x y z Fx Fy Fz
C1 0.0731 -0.1879 -0.3306 2 11 -18
O2 0.1298 -0.1780 -0.1996 -27 -15 -75
C3 0.0686 -0.0901 -0.1187 108 -267 -257
O4 -0.0273 -0.0248 -0.1530 -4 20 25
C5 0.1353 -0.0872 0.0130 -40 -1435 -2444
C6 0.1030 0.0013 0.1011 2349 711 5368
C7 0.0071 0.1103 0.1077 -967 580 -790
C8 0.0571 0.2340 0.1797 237 -125 40
O9 0.1656 0.2435 0.2315 -42 19 -13
C10 -0.1221 0.0669 0.1746 -36 14 16
C11 -0.2380 0.0265 0.0958 -7 10 -31
O12 -0.2319 0.1562 0.1573 4 -20 15
H13 0.0759 -0.0913 -0.3803 4 -10 3
H14 -0.0301 -0.2216 -0.3245 9 -4 2
H15 0.1342 -0.2602 -0.3833 -7 -6 -3
H16 0.2127 -0.1613 0.0272 -30 120 154
H17 0.1670 -0.0064 0.2013 -1311 186 -1996
H18 -0.0184 0.1389 0.0056 -243 253 5
H19 -0.0152 0.3170 0.1827 -20 -44 -12
H20 -0.1118 0.0284 0.2756 13 -2 -4
H21 -0.2293 0.0264 -0.0120 -2 -1 13
H22 -0.3111 -0.0402 0.1395 10 4 0